Bond dissociation enthalpy by substituent (computed, isolated molecules, 298.15 K, machine-learned potential, ±2 kJ/mol)

{"substituent": "aminomethyl", "molecule": "CC(=O)NCCCCN", "product": "CC(=O)N[CH]CCCN + [H]", "bond_dissociation_enthalpy_kj_per_mol": 379}
{"substituent": "methoxycarbonyl", "molecule": "COC(=O)CCCNC(C)=O", "product": "COC(=O)CC[CH]NC(C)=O + [H]", "bond_dissociation_enthalpy_kj_per_mol": 382}
{"substituent": "dimethylamino", "molecule": "CC(=O)NCCCN(C)C", "product": "CC(=O)N[CH]CCN(C)C + [H]", "bond_dissociation_enthalpy_kj_per_mol": 383}
{"substituent": "methoxy", "molecule": "COCCCNC(C)=O", "product": "COCC[CH]NC(C)=O + [H]", "bond_dissociation_enthalpy_kj_per_mol": 384}
{"substituent": "formyl", "molecule": "CC(=O)NCCCC=O", "product": "CC(=O)N[CH]CCC=O + [H]", "bond_dissociation_enthalpy_kj_per_mol": 385}
{"substituent": "acetyl", "molecule": "CC(=O)CCCNC(C)=O", "product": "CC(=O)CC[CH]NC(C)=O + [H]", "bond_dissociation_enthalpy_kj_per_mol": 386}
{"substituent": "fluoro", "molecule": "CC(=O)NCCCF", "product": "CC(=O)N[CH]CCF + [H]", "bond_dissociation_enthalpy_kj_per_mol": 387}
{"substituent": "mercapto", "molecule": "CC(=O)NCCCS", "product": "CC(=O)N[CH]CCS + [H]", "bond_dissociation_enthalpy_kj_per_mol": 388}
{"substituent": "ethynyl", "molecule": "C#CCCCNC(C)=O", "product": "C#CCC[CH]NC(C)=O + [H]", "bond_dissociation_enthalpy_kj_per_mol": 389}
{"substituent": "propargyl", "molecule": "C#CCCCCNC(C)=O", "product": "C#CCCC[CH]NC(C)=O + [H]", "bond_dissociation_enthalpy_kj_per_mol": 390}
{"substituent": "ethyl", "molecule": "CCCCCNC(C)=O", "product": "CCCC[CH]NC(C)=O + [H]", "bond_dissociation_enthalpy_kj_per_mol": 391}
{"substituent": "methyl", "molecule": "CCCCNC(C)=O", "product": "CCC[CH]NC(C)=O + [H]", "bond_dissociation_enthalpy_kj_per_mol": 391}
{"substituent": "carbamoyl", "molecule": "CC(=O)NCCCC(N)=O", "product": "CC(=O)N[CH]CCC(N)=O + [H]", "bond_dissociation_enthalpy_kj_per_mol": 391}
{"substituent": "cyano", "molecule": "CC(=O)NCCCC#N", "product": "CC(=O)N[CH]CCC#N + [H]", "bond_dissociation_enthalpy_kj_per_mol": 391}
{"substituent": "tert-butyl", "molecule": "CC(=O)NCCCC(C)(C)C", "product": "CC(=O)N[CH]CCC(C)(C)C + [H]", "bond_dissociation_enthalpy_kj_per_mol": 391}
{"substituent": "isopropyl", "molecule": "CC(=O)NCCCC(C)C", "product": "CC(=O)N[CH]CCC(C)C + [H]", "bond_dissociation_enthalpy_kj_per_mol": 391}
{"substituent": "bromo", "molecule": "CC(=O)NCCCBr", "product": "CC(=O)N[CH]CCBr + [H]", "bond_dissociation_enthalpy_kj_per_mol": 393}
{"substituent": "hydroxymethyl", "molecule": "CC(=O)NCCCCO", "product": "CC(=O)N[CH]CCCO + [H]", "bond_dissociation_enthalpy_kj_per_mol": 393}
{"substituent": "trifluoromethyl", "molecule": "CC(=O)NCCCC(F)(F)F", "product": "CC(=O)N[CH]CCC(F)(F)F + [H]", "bond_dissociation_enthalpy_kj_per_mol": 395}
{"substituent": "cyanomethyl", "molecule": "CC(=O)NCCCCC#N", "product": "CC(=O)N[CH]CCCC#N + [H]", "bond_dissociation_enthalpy_kj_per_mol": 396}

{"substituent": "dimethylphosphino", "molecule": "C=CCc1cccc(P(C)C)c1", "product": "[CH2]C=C + CP(C)c1c[c]ccc1", "bond_dissociation_enthalpy_kj_per_mol": 368}
{"substituent": "methyl", "molecule": "C=CCc1cccc(C)c1", "product": "[CH2]C=C + Cc1c[c]ccc1", "bond_dissociation_enthalpy_kj_per_mol": 368}
{"substituent": "tert-butyl", "molecule": "C=CCc1cccc(C(C)(C)C)c1", "product": "[CH2]C=C + CC(C)(C)c1c[c]ccc1", "bond_dissociation_enthalpy_kj_per_mol": 368}
{"substituent": "vinyl", "molecule": "C=CCc1cccc(C=C)c1", "product": "[CH2]C=C + C=Cc1c[c]ccc1", "bond_dissociation_enthalpy_kj_per_mol": 369}
{"substituent": "chloromethyl", "molecule": "C=CCc1cccc(CCl)c1", "product": "[CH2]C=C + ClCc1c[c]ccc1", "bond_dissociation_enthalpy_kj_per_mol": 370}
{"substituent": "phosphonooxy", "molecule": "C=CCc1cccc(OP(=O)(O)O)c1", "product": "[CH2]C=C + O=P(O)(O)Oc1c[c]ccc1", "bond_dissociation_enthalpy_kj_per_mol": 370}
{"substituent": "trifluoromethyl", "molecule": "C=CCc1cccc(C(F)(F)F)c1", "product": "[CH2]C=C + FC(F)(F)c1c[c]ccc1", "bond_dissociation_enthalpy_kj_per_mol": 372}